# Calculated geometry and vibrations (gas phase, Å, at the energy minimum)

## CN(C)[C@@H]1CCC[C@@H](C#N)N1, C8H15N3

26
CN(C)[C@@H]1CCC[C@@H](C#N)N1
H -1.8457 -0.1417 -1.8165
H 0.6365 -0.7695 -1.4811
C 1.7149 -1.1885 0.3330
N -1.0783 -0.6004 0.5662
H 1.2012 -2.8722 1.6014
H -1.2164 -2.2521 1.8097
H 0.2271 1.0277 0.9385
H 0.0078 3.0507 0.0966
N 0.2956 -0.2487 3.7110
C -1.4146 0.8447 -1.9662
C 0.7270 -2.2135 0.8744
C -0.1706 0.4438 0.0948
C 1.0074 -0.2221 -0.6127
H -0.9816 3.3514 -1.3349
H 2.1529 -0.6329 1.1666
H 1.7012 0.5422 -0.9663
C -0.0373 -0.8257 2.7646
H 0.3384 -2.8258 0.0596
H -0.6095 0.7719 -2.7105
C -0.2903 2.6495 -0.8707
H 2.5346 -1.6936 -0.1776
H -2.1825 1.5048 -2.3673
N -0.9607 1.3762 -0.6907
H -1.8884 -0.1455 0.9703
H 0.6005 2.5830 -1.5117
C -0.4693 -1.5138 1.5197

Harmonic vibrations (cm^-1): 72, 92, 119, 168, 209, 253, 258, 272, 300, 323, 369, 402, 446, 458, 520, 558, 597, 679, 799, 822, 860, 881, 898, 936, 964, 1010, 1072, 1075, 1092, 1098, 1123, 1128, 1154, 1189, 1201, 1234, 1253, 1296, 1315, 1330, 1355, 1360, 1376, 1395, 1401, 1422, 1441, 1465, 1477, 1486, 1490, 1493, 1505, 1510, 1514, 1528, 2273, 2954, 2957, 2964, 3034, 3044, 3054, 3075, 3081, 3082, 3089, 3098, 3109, 3123, 3140, 3518
Zero-point energy: 145.3 kcal/mol
Entropy at 298.15 K (vibrations below 60 cm^-1 counted as 60): 426.1 J/(mol K)
Rotational constants (GHz): 1.796, 0.772, 0.693

## CN(C)[C@@H]1CCC[C@H](C#N)N1, C8H15N3

26
CN(C)[C@@H]1CCC[C@H](C#N)N1
H 0.9348 1.6714 3.2858
H -1.4244 -0.8948 -3.0266
H -0.4220 1.4858 0.0941
C 0.2218 0.1338 -2.1005
C -1.0603 -0.5311 0.3951
H -0.6123 0.8811 2.9611
N 1.9185 -0.3737 -4.0372
H -0.6159 -1.5028 0.6153
C -1.8369 -0.6104 -0.9148
H -0.1728 2.3742 2.1041
H 0.7319 -1.1576 2.4993
H 1.6976 0.7927 -0.8454
H 1.9038 -1.1046 1.1628
C -0.8954 -0.9079 -2.0740
C 1.1768 -0.1530 -3.1785
H -0.4413 -1.8918 -1.9511
H 2.2523 -0.2737 2.6844
H -2.3423 0.3428 -1.0962
C 1.4669 -0.5315 1.9758
C 0.2169 1.4379 2.5012
N 0.9267 0.1352 -0.8246
C 0.0520 0.5083 0.2822
H -1.7262 -0.2682 1.2182
H -0.2285 1.1133 -2.3254
H -2.6127 -1.3735 -0.8574
N 0.8909 0.6979 1.4521

Harmonic vibrations (cm^-1): 69, 109, 129, 135, 214, 252, 261, 267, 299, 320, 369, 398, 429, 454, 529, 544, 553, 617, 816, 846, 858, 889, 919, 946, 975, 1031, 1072, 1078, 1098, 1118, 1128, 1152, 1160, 1177, 1197, 1235, 1254, 1296, 1326, 1333, 1344, 1363, 1374, 1386, 1404, 1419, 1441, 1465, 1477, 1486, 1490, 1492, 1502, 1510, 1514, 1528, 2296, 2926, 2943, 2957, 2969, 3025, 3048, 3056, 3074, 3085, 3089, 3101, 3110, 3121, 3145, 3514
Zero-point energy: 145.1 kcal/mol
Entropy at 298.15 K (vibrations below 60 cm^-1 counted as 60): 427.9 J/(mol K)
Rotational constants (GHz): 1.906, 0.695, 0.575

## CN(C)[C@@H]1CCC[C@@H](C(=O)O)N1, C8H16N2O2

28
CN(C)[C@@H]1CCC[C@@H](C(=O)O)N1
H 0.6544 -0.8673 -1.8923
H -2.5623 3.8462 0.7524
H 2.2448 0.5736 -0.8185
H 1.1207 2.4622 0.4622
H 0.9947 -0.2578 1.8390
O -2.1659 3.0058 1.0150
H 0.3213 2.1169 1.9976
H 1.3013 -2.4879 0.8830
H 1.0206 -3.1396 -0.7464
C 0.5335 -2.7283 0.1522
H -1.1839 -2.4789 -1.8475
H 2.4230 0.7559 1.6629
H -0.1096 1.2713 -1.6882
O -1.3885 3.1924 -1.0783
N -0.4527 0.6199 -0.9938
H -2.0307 -2.7118 -0.3041
C -1.4642 -1.9967 -0.8976
C -0.6902 1.3163 0.2598
H -0.0969 -3.5069 0.5770
C 0.4331 -0.5301 -0.8655
C 1.4839 0.4698 1.1883
H -2.0895 -1.1391 -1.1215
H 2.4151 -1.0125 -0.1014
C -1.4473 2.5813 -0.0429
N -0.2936 -1.5712 -0.1424
C 0.5880 1.6925 1.0290
H -1.3053 0.6806 0.8972
C 1.7463 -0.1565 -0.1753

Harmonic vibrations (cm^-1): 52, 71, 80, 120, 178, 216, 233, 256, 290, 324, 352, 372, 424, 464, 467, 525, 548, 602, 637, 690, 733, 757, 810, 873, 886, 917, 940, 962, 1032, 1042, 1068, 1076, 1082, 1124, 1129, 1146, 1165, 1187, 1199, 1244, 1265, 1277, 1294, 1312, 1348, 1362, 1373, 1377, 1385, 1401, 1417, 1437, 1468, 1483, 1489, 1493, 1501, 1503, 1509, 1518, 1529, 1816, 2920, 2936, 2943, 3021, 3036, 3043, 3076, 3087, 3088, 3090, 3095, 3100, 3133, 3159, 3538, 3768
Zero-point energy: 155.6 kcal/mol
Entropy at 298.15 K (vibrations below 60 cm^-1 counted as 60): 450.7 J/(mol K)
Rotational constants (GHz): 1.578, 0.618, 0.531

## CN(C)[C@@H]1CCC[C@H](C(=O)O)N1, C8H16N2O2

28
CN(C)[C@@H]1CCC[C@H](C(=O)O)N1
H -0.7952 -2.3963 -0.6555
H 1.2610 2.5855 1.7403
C 0.0130 -1.7762 1.2355
H -2.3773 -0.3110 0.8948
H 2.1437 2.2487 -1.7676
C 0.2369 0.5664 0.4167
H -1.5986 -0.2757 -2.2383
H 1.8122 -0.5713 1.3326
H 1.3767 -1.1129 -0.2899
H 2.6595 0.7019 -1.0810
H -0.1374 0.9156 1.3908
C 1.8606 2.2878 0.8815
H -0.3559 -1.4284 2.2046
H 2.6701 1.6309 1.2306
O -2.5003 -0.6334 -2.3253
H -1.8958 -2.6662 0.6943
N 1.0140 1.6700 -0.1217
C -1.1586 -1.9762 0.2861
H 1.1546 0.8073 -2.0198
H -1.3380 1.2358 -0.6138
O -3.9983 -1.3369 -0.8329
H 2.3172 3.1805 0.4572
C 0.9744 -0.7454 0.6559
C -2.9099 -0.8956 -1.0743
N -0.8840 0.3352 -0.4965
C 1.7866 1.3296 -1.3061
H 0.5226 -2.7238 1.4098
C -1.8536 -0.6459 -0.0076

Harmonic vibrations (cm^-1): 64, 76, 112, 129, 165, 229, 252, 267, 282, 298, 308, 357, 394, 427, 461, 536, 547, 615, 663, 734, 766, 834, 854, 888, 902, 926, 952, 959, 1011, 1070, 1072, 1087, 1119, 1129, 1150, 1159, 1179, 1196, 1218, 1250, 1257, 1298, 1311, 1324, 1344, 1364, 1370, 1386, 1399, 1419, 1420, 1441, 1466, 1480, 1487, 1492, 1494, 1503, 1509, 1514, 1527, 1845, 2950, 2959, 2969, 3010, 3026, 3038, 3044, 3076, 3086, 3087, 3097, 3108, 3123, 3140, 3485, 3594
Zero-point energy: 155.9 kcal/mol
Entropy at 298.15 K (vibrations below 60 cm^-1 counted as 60): 447.8 J/(mol K)
Rotational constants (GHz): 1.659, 0.567, 0.482

## CN(C)[C@@H]1CCC[C@H](C(C)(C)C)N1, C11H24N2

37
CN(C)[C@@H]1CCC[C@H](C(C)(C)C)N1
C -1.3136 0.8650 1.0346
C 1.5874 1.1898 2.0765
C -0.4881 -0.4414 -1.4111
H -1.2058 -0.5853 -4.1010
C -2.2939 0.6808 -0.1177
H -2.2407 0.4736 -2.2722
H 1.2410 -2.2435 2.0146
C 0.7984 -0.1165 2.1452
H -0.8337 1.8418 0.9459
H 2.0665 1.3034 1.1055
H 0.8203 -0.2702 4.2994
H -2.8324 -0.2626 0.0161
H 2.4313 -1.3035 2.9177
H 0.2542 1.3322 -3.5335
N 0.3260 -0.5931 -2.6096
C 0.0864 -0.2093 3.4951
C -0.4007 -1.2167 -3.6970
H -0.7614 -1.1874 1.1567
H 1.1293 -0.9055 -0.3447
H -3.0418 1.4748 -0.1126
H 0.9455 2.0544 2.2442
C -0.2429 -0.2212 1.0091
C 0.9584 0.6394 -3.0517
H -0.5372 0.6630 3.6836
C 1.7749 -1.2915 2.0468
H -1.0649 1.6156 -1.6119
N 0.4137 -0.1913 -0.2969
H -0.8359 -2.1568 -3.3601
H 2.4141 -1.2228 1.1664
H -1.8493 0.8386 1.9830
H 1.4126 1.1367 -2.1986
H 1.7374 0.3972 -3.7742
C -1.5500 0.6520 -1.4460
H 2.3585 1.1961 2.8486
H 0.2911 -1.4318 -4.5105
H -1.0107 -1.4050 -1.2871
H -0.5443 -1.0989 3.5472

Harmonic vibrations (cm^-1): 41, 67, 118, 124, 148, 210, 241, 253, 254, 262, 270, 280, 288, 300, 338, 353, 362, 397, 424, 453, 458, 497, 540, 558, 605, 775, 819, 853, 861, 892, 921, 944, 950, 953, 959, 975, 1012, 1041, 1046, 1072, 1081, 1092, 1121, 1129, 1153, 1162, 1177, 1195, 1224, 1244, 1251, 1270, 1295, 1300, 1324, 1345, 1348, 1364, 1374, 1383, 1399, 1400, 1412, 1418, 1429, 1438, 1463, 1475, 1483, 1487, 1489, 1492, 1493, 1499, 1501, 1509, 1511, 1513, 1523, 1527, 1532, 2883, 2916, 2951, 2960, 3019, 3023, 3028, 3033, 3040, 3045, 3069, 3074, 3075, 3093, 3096, 3098, 3101, 3103, 3106, 3117, 3118, 3124, 3138, 3528
Zero-point energy: 216.5 kcal/mol
Entropy at 298.15 K (vibrations below 60 cm^-1 counted as 60): 491.9 J/(mol K)
Rotational constants (GHz): 1.332, 0.481, 0.417

## CN(C)[C@@H]1CCC[C@H](C2CC2)N1, C10H20N2

32
CN(C)[C@@H]1CCC[C@H](C2CC2)N1
H -2.7828 -1.1002 -0.0060
C -0.8806 -0.5633 0.8282
H -0.5547 -1.6203 0.8360
C -1.3892 -0.7026 -1.6196
H 2.5480 0.4820 -2.9469
H 1.1902 -1.0453 -0.8011
C -1.9599 -0.4212 -0.2353
C 2.9500 0.3229 -1.9356
H -2.3477 0.6000 -0.1945
H -2.1489 -2.2795 2.5680
H 1.1007 2.5482 -0.2924
H -2.1488 -0.5519 -2.3877
H 3.1377 -0.7419 -1.8030
C -0.6950 -0.8195 3.3976
N 2.0707 0.8020 -0.8882
N 0.2308 0.3226 0.4986
H -0.5993 -0.2146 4.2859
H 2.7642 2.7623 -0.8597
H -1.0848 -1.7524 -1.6759
H -1.7614 0.7785 2.3064
C 0.8564 0.0062 -0.7753
H -2.9019 -1.0081 3.6314
C -0.1790 0.1872 -1.8832
C -2.0696 -1.2957 3.0079
C 1.8300 2.2287 -1.0318
H 0.1315 -1.4908 3.2111
H 0.9413 0.2644 1.2194
H 1.4655 2.5020 -2.0320
H 3.9018 0.8491 -1.8708
H 0.2677 -0.0488 -2.8505
H -0.4948 1.2318 -1.9023
C -1.3880 -0.2318 2.2013

Harmonic vibrations (cm^-1): 66, 73, 113, 128, 158, 216, 252, 262, 268, 283, 323, 345, 407, 410, 448, 466, 532, 555, 594, 781, 815, 832, 843, 862, 883, 891, 928, 938, 965, 990, 1005, 1048, 1068, 1072, 1076, 1081, 1120, 1128, 1137, 1146, 1161, 1182, 1195, 1205, 1205, 1221, 1249, 1254, 1294, 1312, 1324, 1342, 1358, 1366, 1381, 1401, 1409, 1438, 1440, 1465, 1473, 1474, 1485, 1488, 1491, 1501, 1509, 1513, 1519, 1527, 2889, 2914, 2952, 2960, 3019, 3031, 3042, 3068, 3076, 3076, 3085, 3095, 3116, 3138, 3142, 3144, 3163, 3225, 3238, 3506
Zero-point energy: 185.2 kcal/mol
Entropy at 298.15 K (vibrations below 60 cm^-1 counted as 60): 453.7 J/(mol K)
Rotational constants (GHz): 1.639, 0.542, 0.457